Ladder of single atoms of O and Si, Si9O8, calculated:

Start (Å):
O 0.04 0.09 -0.05
O -0.04 1.43 0.02
O 0.10 2.85 0.07
O -0.06 4.35 -0.04
Si 0.02 5.70 0.06
Si -0.04 7.18 0.12
Si 0.01 8.62 0.05
Si 3.00 -0.03 -0.02
O 3.05 1.42 -0.01
Si 2.99 2.82 0.02
Si 3.00 4.38 0.02
Si 3.02 5.76 0.03
O 3.07 7.08 -0.00
Si 2.93 8.53 -0.11
Si 1.58 1.68 0.08
O 1.49 4.44 0.15
O 1.54 7.38 0.05

Relaxed: Si9O8
Energy released: 97.1 eV, ±2%


Table of single atoms of C and F, C8F14:

Start (Å):
C (-2.69, -1.82, -0.08); F (-1.44, -2.01, 0.04); C (-0.13, -1.77, -0.02); F (1.17, -1.81, 0.07); F (2.51, -1.82, -0.05); C (2.78, -0.76, 0.01); C (2.63, 0.58, -0.05); F (2.69, 1.88, -0.00); C (1.39, 1.86, 0.02); F (0.09, 1.76, 0.05); C (-1.13, 1.83, 0.00); F (-2.54, 1.93, 0.08); F (-2.86, 0.72, 0.07); F (-2.70, -0.47, -0.04); F (-2.67, -1.77, -1.30); F (-2.74, -1.68, -2.53); F (-2.68, 1.80, -1.32); C (-2.70, 1.85, -2.64); F (2.81, -1.79, -1.32); C (2.72, -1.79, -2.70); F (2.88, 1.80, -1.36); F (2.77, 1.87, -2.74)

Relaxed: 2 CF3, C2F2, C2F, CF2 (difluorocarbene), CF and F2
Energy released: 99.2 eV, ±2%

Heated to 2200 K, 1.5 ps at each temperature: C3F2, 2 CF3, C2F2, CF2 and F2


Tree of single atoms of B and N, B6N6:

Start (Å):
N (-0.10, -0.07, 0.09); B (0.11, 1.57, -0.07); N (-0.09, 3.09, -0.04); B (-0.11, 4.56, 0.14); N (-0.04, 6.09, 0.03); B (-0.11, 7.54, -0.02); N (-3.23, 3.27, -0.04); B (-1.55, 2.78, -0.04); N (1.62, 2.78, 0.08); B (3.22, 3.27, -0.11); N (-2.19, 5.96, 0.14); B (2.17, 6.00, -0.02)

Relaxed: B6N6
Energy released: 552 kcal/mol, ±2%

Relaxed positions (Å):
N (0.17, 0.81, 0.10); B (0.28, 2.14, 0.06); N (-0.60, 3.39, 0.02); B (0.53, 4.19, 0.01); N (0.97, 5.59, -0.02); B (0.24, 6.82, -0.06); N (-3.35, 3.27, -0.00); B (-1.99, 3.65, -0.00); N (1.59, 3.01, 0.06); B (2.54, 3.87, 0.04); N (-3.09, 4.54, -0.03); B (2.41, 5.55, -0.01)